**Computed bond dissociation enthalpy by substituent (gas phase, 298.15 K, ±2 kJ/mol)**

substituent,molecule,product,bond dissociation enthalpy (kJ/mol)
2-hydroxyethyl,NCOCCCO,NCO[CH]CCO + [H],395.1
isopropyl,CC(C)COCN,CC(C)[CH]OCN + [H],398.2
hydroxymethyl,NCOCCO,NCO[CH]CO + [H],401.2
bromo,NCOCBr,NCO[CH]Br + [H],404.5
methoxy,COCOCN,CO[CH]OCN + [H],407.7

substituent,molecule,product,bond dissociation enthalpy (kJ/mol)
aminomethyl,COC(=O)COC(=O)NCCN,[CH2]C(=O)OC + NCCNC([O])=O,348.5
H,CNC(=O)OCC(=O)OC,CNC([O])=O + [CH2]C(=O)OC,348.5
carbamoyl,COC(=O)COC(=O)NCC(N)=O,[CH2]C(=O)OC + NC(=O)CNC([O])=O,351.1
trifluoromethyl,COC(=O)COC(=O)NCC(F)(F)F,[CH2]C(=O)OC + [O]C(=O)NCC(F)(F)F,354.8
methylsulfonyl,COC(=O)COC(=O)NCS(C)(=O)=O,[CH2]C(=O)OC + CS(=O)(=O)CNC([O])=O,364.3

substituent,molecule,product,bond dissociation enthalpy (kJ/mol)
methoxy,COCOc1cccc(O)c1,COC[O] + Oc1c[c]ccc1,420.7
carboxy,O=C(O)COc1cccc(O)c1,[O]CC(=O)O + Oc1c[c]ccc1,425.1
tert-butyl,CC(C)(C)COc1cccc(O)c1,CC(C)(C)C[O] + Oc1c[c]ccc1,426.1
ethynyl,C#CCOc1cccc(O)c1,C#CC[O] + Oc1c[c]ccc1,427.5
hydroxymethyl,OCCOc1cccc(O)c1,[O]CCO + Oc1c[c]ccc1,428.5